A distorted molecule, calculated positions (Å) and forces (eV/Å, ±0.009). Atoms in the order of the SMILES, hydrogens last

**CP(C)CC(=O)COc1ccccc1**

Energy above the relaxed shape: 0.696 eV

29
positions, forces
C 1.064 3.882 0.344 0.279 1.449 -2.071
P 0.198 2.616 1.278 -0.579 -0.195 -0.158
C 1.644 1.783 1.991 0.003 -2.049 -0.780
C -0.325 1.446 -0.115 -1.488 0.625 0.322
C 0.818 0.951 -0.883 1.040 -0.514 -1.792
O 1.337 1.528 -1.845 -0.691 -0.318 1.260
C 1.445 -0.396 -0.513 0.295 0.296 2.070
O 0.695 -1.187 0.439 1.345 1.502 -0.767
C -0.369 -1.790 -0.082 -1.866 -2.738 2.238
C -1.031 -2.662 0.883 -1.409 1.108 -3.816
C -2.209 -3.331 0.482 1.945 0.423 0.544
C -2.663 -3.312 -0.822 2.384 1.825 -0.214
C -1.937 -2.530 -1.730 -1.432 0.151 -1.297
C -0.851 -1.739 -1.371 1.034 0.676 -0.889
H 1.549 4.604 1.015 -0.012 -0.349 0.006
H 0.353 4.511 -0.270 0.466 -0.730 0.728
H 1.815 3.522 -0.421 -0.627 0.096 0.988
H 2.475 1.647 1.267 -0.337 0.317 0.416
H 1.968 2.350 2.835 0.308 0.226 0.599
H 1.337 0.741 2.297 0.313 1.083 0.015
H -0.918 0.626 0.374 0.595 0.809 -0.579
H -0.995 2.062 -0.793 0.758 -0.722 0.838
H 2.404 -0.199 0.002 -0.445 0.000 -0.291
H 1.657 -0.984 -1.371 0.101 -0.308 -0.941
H -0.678 -2.689 1.852 0.684 -0.148 1.787
H -2.660 -3.965 1.190 -0.678 -0.563 0.787
H -3.480 -3.857 -1.123 -1.671 -1.066 -0.609
H -2.311 -2.436 -2.781 0.471 -0.248 1.052
H -0.314 -1.115 -2.123 -0.784 -0.638 0.554